**Isomers of C7H8N6O, computed (gas phase, 298.15 K, ±0.2 kcal/mol)**

isomer: ΔH relative to the lowest isomer listed (kcal/mol)
NCc1cnn(/C=C/c2nnno2)c1: 0.0
NCc1cnn(/C=C\c2nnno2)c1: 3.7